**Calculated acidities of COC(=O)CC=Cc1cccc(C(C)=O)c1 (gas phase, 298.15 K, ±3 kJ/mol)**

ion formed,atom,deprotonation enthalpy (kJ/mol)
COC(=O)[CH-]C=Cc1cccc(C(C)=O)c1,C,1429
[CH2-]C(=O)c1cccc(C=CCC(=O)OC)c1,C,1501